## Geometry, calculated (isolated molecules, Å, at the energy minimum)

### C=CCCO[N+](=O)[O-], C4H7NO3

Rotational constants (GHz): 5.456, 0.942, 0.882

15
C4H7NO3
H 1.32 0.13 1.44
C -0.56 0.62 0.60
H -1.11 -0.25 0.93
O -3.01 1.19 0.26
N -2.38 1.28 -0.77
C 0.92 0.32 0.44
O -2.76 1.58 -1.87
H 2.12 -2.08 1.00
H 0.86 -0.78 -1.47
C 1.19 -0.86 -0.44
H 1.95 -2.81 -0.69
H -0.73 1.45 1.28
H 1.42 1.21 0.04
C 1.78 -1.98 -0.02
O -1.01 0.99 -0.72

### CC#CC/C(=N\CC1CCC1)OC, C11H17NO

Rotational constants (GHz): 0.794, 0.578, 0.383

30
C11H17NO
H 2.73 -3.61 -1.07
H -0.85 0.79 2.61
C 0.58 1.57 -1.35
C -1.04 -0.46 0.72
H 3.54 -2.56 0.09
C 1.67 -0.63 -1.67
H -0.05 4.04 -0.66
H -2.95 -1.24 3.05
C -2.00 -1.17 2.51
C 1.14 0.56 -2.34
H 1.68 4.48 -0.53
C -1.21 0.25 -0.60
C -1.56 0.23 2.01
O 1.36 2.67 -1.34
N -0.43 1.48 -0.61
H 1.88 -3.08 0.38
H 1.91 1.05 -2.92
H -1.22 -1.64 3.10
C 2.59 -2.77 -0.39
C 2.09 -1.60 -1.10
H 0.95 3.30 0.60
H 0.34 0.27 -3.03
C 0.95 3.69 -0.42
H -1.60 -2.66 0.84
H -0.96 -0.43 -1.42
C -1.96 -1.65 1.05
H -2.94 -1.53 0.56
H -2.41 0.86 1.78
H -2.27 0.53 -0.71
H 0.01 -0.75 0.84

### COC(=O)CC(=O)C1CC1, C7H10O3

Rotational constants (GHz): 2.517, 0.765, 0.709

20
C7H10O3
H 1.88 -1.29 0.94
H -0.44 3.59 0.95
H -0.49 -3.81 -1.67
C 0.89 -1.00 -0.94
H -1.05 -2.20 -2.23
C -0.20 1.43 0.51
H -0.22 2.52 2.42
H -2.29 2.07 0.17
C -0.53 2.61 1.40
C -0.19 -2.80 -1.95
C -1.62 1.72 0.93
H 0.51 -2.83 -2.79
C 1.50 -0.48 0.34
O 0.78 -0.37 -1.96
H 0.07 1.62 -0.52
H 2.29 0.21 0.06
H -2.04 1.03 1.66
O 0.24 -0.04 2.31
O 0.45 -2.26 -0.79
C 0.47 0.28 1.16